Computed geometry (isolated molecules, Å, at the energy minimum)

17
C5H5F3O3S
H -2.166 -1.163 -0.344
F -0.966 1.854 -0.656
O 2.172 -1.566 0.914
S 1.458 -0.854 -0.102
C -1.338 -0.476 -0.506
H 1.464 1.392 -0.811
O -0.531 -1.365 2.812
F -2.905 1.108 -1.230
H -0.979 -0.620 -1.524
C -0.201 -0.747 0.437
F -2.342 1.166 0.851
O 1.423 -1.317 -1.456
C -0.374 -1.077 1.710
C 2.063 0.802 -0.124
C -1.890 0.923 -0.385
H 2.022 1.205 0.883
H 3.091 0.736 -0.471

Structure: CS(=O)(=O)C(=C=O)CC(F)(F)F

19
C5H9NO3S
O 1.304 -0.479 1.614
H -1.478 1.424 2.521
N 0.923 -0.527 -2.480
O 1.065 2.003 1.590
O -0.395 2.760 -1.297
C -0.285 0.602 -0.085
C -0.335 1.756 -0.735
H 0.008 -2.306 -1.907
H -0.359 0.552 3.614
C 0.413 -1.411 -1.433
H 1.175 -1.725 -0.717
C -0.825 0.563 2.631
S 0.495 0.694 1.464
H 1.405 -1.059 -3.190
C -0.719 -0.712 -0.689
H -1.094 -1.354 0.111
H 1.603 0.114 -2.092
H -1.360 -0.367 2.459
H -1.541 -0.529 -1.380

Structure: CS(=O)(=O)C(=C=O)CCN

17
C4H8O3SSi
H -3.350 1.310 0.579
C -0.631 0.951 0.963
O 2.781 -0.831 -0.003
H -2.624 -0.913 1.179
C 1.020 -0.485 -1.871
H 0.767 -1.536 -1.765
Si -2.297 0.294 0.394
H -0.695 1.304 1.993
H 1.778 -0.344 -2.639
H -2.213 -0.077 -1.033
H -0.335 1.818 0.370
H 0.140 0.113 -2.095
S 1.742 0.086 -0.364
O 0.783 -1.996 2.357
C 0.648 -1.105 1.636
C 0.478 -0.071 0.827
O 2.008 1.483 -0.529

Structure: CS(=O)(=O)C(=C=O)C[SiH3]

24
C10H9ClO3S
C 1.504 -0.990 -0.240
Cl -0.517 4.283 1.841
H 2.400 -0.861 -0.848
H -0.130 1.791 3.140
O -0.772 -2.535 0.996
H 0.395 3.524 -0.734
H 0.706 -0.382 2.281
H -3.042 -1.141 0.087
H -1.660 -0.008 0.164
C -2.121 -0.819 -0.394
C 0.175 1.688 2.109
H 1.759 -1.650 0.589
C 0.943 1.449 -0.552
O 0.784 -2.304 -3.449
H 1.235 1.359 -1.591
O -1.612 -3.203 -1.258
C 0.085 2.773 1.249
C 0.446 -1.676 -1.078
C 0.619 -2.018 -2.343
C 0.468 2.666 -0.083
C 1.041 0.343 0.293
H -2.306 -0.538 -1.427
C 0.654 0.475 1.623
S -1.053 -2.225 -0.374

Structure: CS(=O)(=O)C(=C=O)Cc1ccc(Cl)cc1

24
C10H9FO3S
H -2.269 -0.366 0.679
H -0.285 2.363 -1.360
S 0.823 0.512 -2.296
H 2.099 -0.204 2.992
O -2.438 -0.498 -3.385
O 0.561 1.007 -3.615
C 1.025 -0.895 1.245
F 0.147 0.961 4.211
H 1.894 -1.344 0.782
C -1.516 -0.531 -2.691
C -0.202 -0.945 0.590
H 1.495 2.535 -1.401
H 0.571 -2.187 -0.971
H -2.053 0.775 2.881
C -1.311 -0.340 1.183
H -1.177 -2.267 -0.790
C 0.664 1.869 -1.177
C -0.472 -0.581 -1.882
C -0.320 -1.594 -0.767
H 0.731 1.501 -0.156
O 2.047 -0.162 -1.984
C 0.034 0.336 3.029
C -1.203 0.305 2.408
C 1.154 -0.252 2.474

Structure: CS(=O)(=O)C(=C=O)Cc1ccc(F)cc1

26
C10H9NO5S
H 2.808 -1.895 -0.178
N -3.313 -2.354 -0.125
H -2.647 -0.781 1.905
C -0.846 0.134 -1.395
C 2.188 -1.134 0.290
O -3.867 -2.586 0.940
H 2.315 -1.144 1.368
O 2.674 2.803 2.332
C 0.418 2.001 -0.276
C -2.133 -0.511 0.996
H 0.014 2.874 0.238
C 2.242 2.249 1.417
S 2.772 0.411 -0.335
H 0.619 2.288 -1.307
C -1.235 0.544 0.946
H -1.952 -1.520 -2.242
O 4.089 0.618 0.190
C -2.367 -1.231 -0.167
O 2.518 0.431 -1.744
C -1.740 -0.930 -1.364
C 1.730 1.620 0.373
O -3.486 -2.986 -1.156
C -0.587 0.877 -0.245
H -1.032 1.113 1.844
H 1.146 -1.264 0.009
H -0.329 0.376 -2.313

Structure: CS(=O)(=O)C(=C=O)Cc1ccc([N+](=O)[O-])cc1